Conformers (calculated, gas phase, atoms numbered as in the SMILES, hydrogens last, machine-learned potential, ±0.4 kJ/mol)

CS[C@@H]1CS[C@H]2[C@@H]([C@@](S)(CNC(N)=O)CN2C(N)=O)[C@@]1(Cl)P(C)C:

conformer: shape | energy above the lowest (kJ/mol)
- 1: C1-S2-C3-C4 -131°; C7-C8-S9-H33 -110°; C7-C8-C10-N11 43°; C8-C10-N11-C12 100°; C10-N11-C12-N13 179°; S2 on C3 axial; N16 on C6 equatorial; C8 on C7 equatorial; Cl21 on C20 equatorial; P22 on C20 axial | 0.00
- 2: C1-S2-C3-C4 -132°; C7-C8-S9-H33 -171°; C7-C8-C10-N11 47°; C8-C10-N11-C12 94°; C10-N11-C12-N13 -175°; S2 on C3 axial; N16 on C6 equatorial; C8 on C7 equatorial; Cl21 on C20 equatorial; P22 on C20 axial | 11.12
- 3: C1-S2-C3-C4 40°; C7-C8-S9-H33 -113°; C7-C8-C10-N11 172°; C8-C10-N11-C12 -88°; C10-N11-C12-N13 170° | 28.30
- 4: C1-S2-C3-C4 -134°; C7-C8-S9-H33 -70°; C7-C8-C10-N11 161°; C8-C10-N11-C12 -160°; C10-N11-C12-N13 11°; S2 on C3 axial; N16 on C6 equatorial; C8 on C7 equatorial; Cl21 on C20 equatorial; P22 on C20 axial | 30.76
- 5: C1-S2-C3-C4 37°; C7-C8-S9-H33 -115°; C7-C8-C10-N11 48°; C8-C10-N11-C12 94°; C10-N11-C12-N13 179° | 34.02

CS[C@@H]1CS[C@@H]2CCCC[C@]2(C(C)C)C1:

- 1: C1-S2-C3-C4 -163°; C10-C11-C12-C13 -172° | 0.00
- 2: C1-S2-C3-C4 -64°; C10-C11-C12-C13 -171° | 0.16
- 3: C1-S2-C3-C4 -68°; C10-C11-C12-C13 -73° | 0.47
- 4: C1-S2-C3-C4 74°; C10-C11-C12-C13 -172° | 0.62
- 5: C1-S2-C3-C4 -167°; C10-C11-C12-C13 -72° | 2.83